Computed conformers of O=[N+]([O-])c1ccc(/C=C/C=C\CO)cc1 (gas phase, atoms numbered as in the SMILES, hydrogens last, ±0.1 kcal/mol):

conformer: shape | energy above the lowest (kcal/mol)
- 1: O1-N2-C4-C5 180°; C6-C7-C8-C9 -177°; C8-C9-C10-C11 180°; C10-C11-C12-O13 121°; C11-C12-O13-H24 -56° | 0.00
- 2: O1-N2-C4-C5 1°; C6-C7-C8-C9 -170°; C8-C9-C10-C11 -178°; C10-C11-C12-O13 -56°; C11-C12-O13-H24 -50° | 0.41
- 3: O1-N2-C4-C5 -179°; C6-C7-C8-C9 6°; C8-C9-C10-C11 180°; C10-C11-C12-O13 1°; C11-C12-O13-H24 -180° | 0.88
- 4: O1-N2-C4-C5 179°; C6-C7-C8-C9 8°; C8-C9-C10-C11 34°; C10-C11-C12-O13 -85°; C11-C12-O13-H24 -54° | 2.48
- 5: O1-N2-C4-C5 -1°; C6-C7-C8-C9 -14°; C8-C9-C10-C11 -37°; C10-C11-C12-O13 -141°; C11-C12-O13-H24 62° | 2.65